**Calculated conformers (gas phase, atoms numbered as in the SMILES, hydrogens last, ±0.4 kJ/mol)**

COC(=O)[C@@](O)(COC(F)(F)F)OC:

conformer	shape	energy above the lowest (kJ/mol)
1	C1-O2-C3-O4 0°; O2-C3-C5-O6 -168°; C3-C5-O6-H18 -19°; C3-C5-C7-O8 -51°; C5-C7-O8-C9 178°; hydrogen bond O6-H···O4 2.05 Å	0.0
2	C1-O2-C3-O4 2°; O2-C3-C5-O6 -164°; C3-C5-O6-H18 -24°; C3-C5-C7-O8 77°; C5-C7-O8-C9 178°; hydrogen bond O6-H···O4 2.05 Å	3.9
3	C1-O2-C3-O4 3°; O2-C3-C5-O6 -7°; C3-C5-O6-H18 13°; C3-C5-C7-O8 -58°; C5-C7-O8-C9 177°	4.0
4	C1-O2-C3-O4 1°; O2-C3-C5-O6 -172°; C3-C5-O6-H18 -11°; C3-C5-C7-O8 -174°; C5-C7-O8-C9 176°; hydrogen bond O6-H···O4 2.02 Å	6.6
5	C1-O2-C3-O4 0°; O2-C3-C5-O6 -169°; C3-C5-O6-H18 -18°; C3-C5-C7-O8 -46°; C5-C7-O8-C9 -87°; hydrogen bond O6-H···O4 2.06 Å	8.3

COC(=O)[C@@](O)(CSC)OC:

conformer	shape	energy above the lowest (kJ/mol)
1	C1-O2-C3-O4 0°; O2-C3-C5-O6 174°; C3-C5-O6-H15 162°; C3-C5-C7-S8 -167°; C5-C7-S8-C9 -82°	0.0
2	C1-O2-C3-O4 0°; O2-C3-C5-O6 -166°; C3-C5-O6-H15 -23°; C3-C5-C7-S8 -53°; C5-C7-S8-C9 121°; hydrogen bond O6-H···O4 2.08 Å	0.8
3	C1-O2-C3-O4 0°; O2-C3-C5-O6 -177°; C3-C5-O6-H15 -7°; C3-C5-C7-S8 -177°; C5-C7-S8-C9 -86°; hydrogen bond O6-H···O4 2.01 Å	2.2
4	C1-O2-C3-O4 3°; O2-C3-C5-O6 9°; C3-C5-O6-H15 -5°; C3-C5-C7-S8 -56°; C5-C7-S8-C9 111°	3.1
5	C1-O2-C3-O4 4°; O2-C3-C5-O6 -49°; C3-C5-O6-H15 40°; C3-C5-C7-S8 39°; C5-C7-S8-C9 64°	5.3